## Computed geometry (gas phase, Å, at the energy minimum)

17
C6H7ClO3
C 0.342 -1.309 -1.657
C 0.190 -0.483 0.660
H -1.137 2.107 -1.950
C 0.566 1.094 -1.183
Cl 0.721 3.558 -2.227
O -0.357 -1.856 -2.468
H -1.227 -0.069 -0.912
H -1.584 -0.760 3.315
C -0.621 -0.784 2.822
H 1.397 -1.592 -1.506
H -0.159 -1.762 2.918
O 1.313 -0.701 1.042
C -0.076 2.109 -1.750
H 0.045 -0.030 3.233
H 1.631 1.143 -0.997
O -0.891 -0.499 1.440
C -0.152 -0.164 -0.779
SMILES: COC(=O)[C@H](C=O)/C=C/Cl

26
C11H12N2O
H 1.167 1.050 0.726
O -0.308 -0.627 2.944
C -0.403 0.051 1.788
C 0.066 -1.212 -1.441
H -1.085 -2.068 4.110
H -2.295 -1.191 3.125
N -1.295 -0.208 0.931
C 0.167 2.447 1.906
N -0.255 3.513 2.051
H -1.202 1.646 -0.106
H 0.166 2.131 -1.961
C 1.021 -1.608 -2.369
C 1.358 0.684 -3.009
H -1.241 -2.384 2.356
C -0.254 0.138 -1.289
C -1.311 0.576 -0.301
H -0.434 -1.947 -0.826
C 0.692 1.097 1.706
C 0.402 1.080 -2.078
H 1.438 0.890 2.469
H 1.861 1.427 -3.613
H 1.261 -2.657 -2.478
H 2.413 -0.971 -3.878
H -2.296 0.440 -0.747
C 1.669 -0.662 -3.157
C -1.303 -1.634 3.141
SMILES: CO/C(CC#N)=N/Cc1ccccc1

21
C8H9NO3
C -0.111 -0.294 -1.263
N -0.863 0.160 4.509
C -0.550 -0.056 1.032
C 0.643 -0.502 1.428
C 1.088 0.644 -1.379
H -0.228 -0.612 -3.421
O 2.159 0.286 -1.795
O -0.999 0.078 -0.241
O 0.800 1.901 -1.027
H 1.920 -0.000 3.077
H -1.308 0.259 1.735
H 1.405 -0.810 0.726
H 1.301 -1.636 3.127
C -0.830 -0.291 -2.581
C 1.036 -0.608 2.878
H -2.555 0.056 -3.715
H 1.602 2.417 -1.177
C -0.018 -0.181 3.798
H -2.695 0.401 -1.899
H 0.300 -1.289 -1.074
C -2.097 0.078 -2.738
SMILES: C=C[C@H](O/C=C/CC#N)C(=O)O

27
C8H15ClN2O
Cl -2.273 2.557 1.245
O 1.590 -3.451 -0.182
H -0.031 0.524 1.919
N 0.704 2.157 0.204
H -2.304 0.627 -0.083
N -0.430 -1.594 -0.012
H -2.077 -1.635 1.229
C -1.041 -1.293 1.277
C -1.500 1.099 0.478
H 1.350 2.578 -0.452
C -0.464 1.653 -0.517
C -1.022 0.195 1.610
H -0.448 -2.596 -0.164
C 1.133 -0.248 -1.374
H 2.972 -2.002 -0.356
H -0.561 -1.826 2.109
C 0.939 -1.140 -0.138
H 1.246 -0.877 -2.261
H -0.908 0.101 -1.925
H -1.004 2.459 -1.026
H 2.062 0.314 -1.262
C -0.040 0.691 -1.635
C 1.914 -2.288 -0.220
H 0.227 1.305 -2.499
H 0.415 2.897 0.834
H -1.677 0.338 2.467
H 1.231 -0.546 0.733
SMILES: N[C@H]1CC[C@H](C=O)NCC[C@H]1Cl

27
C8H15ClN2O
H -2.270 -1.018 -1.494
C -1.312 0.785 -0.908
H 1.868 -1.609 -1.672
H -1.486 1.269 1.173
H -1.083 -1.064 1.147
H 1.635 -1.995 0.731
H 0.752 3.218 1.744
N -1.867 -1.155 0.507
C -0.232 -1.513 -1.379
Cl -0.394 -1.568 -3.184
C -1.455 -0.744 -0.825
H -0.695 1.047 -1.771
H 1.310 1.493 -0.011
C 1.171 -0.986 -1.110
H -2.305 1.186 -1.115
H 1.214 -0.149 2.146
H -0.901 2.582 0.160
H -0.313 -2.553 -1.063
C 0.953 2.150 1.937
O 1.398 1.787 2.999
H 1.254 0.012 -1.542
H -2.177 -2.117 0.501
C 1.640 -0.977 0.336
N 0.809 -0.164 1.217
C 0.619 1.213 0.799
C -0.816 1.507 0.345
H 2.684 -0.638 0.331
SMILES: N[C@H]1CC[C@@H](C=O)NCC[C@@H]1Cl

32
C10H17NO3S
O 1.073 -2.433 -0.548
C -1.149 4.185 1.002
H 1.495 1.801 -1.332
H -0.152 1.809 1.112
C 0.830 1.014 -1.684
H -0.738 -3.194 0.121
C 0.435 -1.315 -1.086
H -1.309 0.969 -1.404
H 1.644 -2.641 1.956
H -0.671 3.840 1.917
H 2.303 -0.365 -0.873
H -1.149 -1.419 2.097
C 1.502 -0.361 -1.612
S -0.785 -1.781 -2.383
H 0.270 -0.967 3.052
N -0.552 1.972 0.206
H -2.197 4.398 1.206
H 0.683 -4.221 0.292
C 0.566 -2.691 1.798
C 0.324 -3.198 0.386
C -0.422 0.926 -0.777
C -0.056 -1.336 2.081
C -0.368 -0.447 -0.090
H 0.132 -2.253 -3.236
H 1.915 -0.698 -2.560
H 0.156 -3.407 2.514
H -0.680 5.108 0.672
C -1.079 3.179 -0.120
H -1.374 -0.839 0.087
O 0.311 -0.331 1.143
O -1.488 3.430 -1.241
H 0.529 1.267 -2.697
SMILES: CC(=O)N[C@H]1CC[C@@]2(S)OCCCO[C@@H]12